# Geometry (calculated, isolated molecules, Å, at the energy minimum)

## O=C[C@@H]1[C@@H]2CCC[C@@H](NS(=O)(=O)[C@@H]3CSC[C@@H]4SC[C@H]43)[C@H]2N[C@H]1F, C15H23FN2O3S3

47
O=C[C@@H]1[C@@H]2CCC[C@@H](NS(=O)(=O)[C@@H]3CSC[C@@H]4SC[C@H]43)[C@H]2N[C@H]1F C15H23FN2O3S3
S 0.629 -2.537 -0.573
C 0.895 1.650 1.229
H -4.587 -0.654 -2.383
H 1.886 -0.424 2.778
O 1.488 4.473 -0.358
H 3.469 0.259 3.021
C 1.050 4.097 0.704
S -4.140 -1.894 0.715
C -0.962 -2.333 -1.353
C 0.117 2.928 0.862
C 3.069 -0.258 0.969
S -2.472 -1.050 -3.345
C 2.619 0.261 2.340
H -3.346 0.260 -1.491
H -0.646 3.173 1.600
O 0.463 -3.564 0.412
C -2.456 -2.638 0.888
C 2.002 1.663 2.270
H -2.498 -3.716 0.741
H -1.948 -2.406 1.818
H 0.692 1.813 -1.971
H -0.557 -0.350 -2.065
C -2.017 -1.876 -0.363
N 0.871 -1.140 0.247
H 2.341 -0.510 -1.050
H 3.438 -1.281 1.052
H 2.336 1.856 -0.338
H -1.184 -3.331 -1.740
C 1.950 -0.208 -0.080
C -0.893 -1.302 -2.478
C -0.501 2.512 -0.474
O 1.622 -2.641 -1.597
H 1.623 1.956 3.250
H -3.646 -2.779 -1.469
H 1.349 4.599 1.641
H -0.705 3.342 -1.145
H 0.139 0.916 1.520
H -0.197 -1.620 -3.252
C -3.411 -1.833 -0.979
C 1.455 1.236 -0.124
H 0.720 -1.306 1.231
F -1.743 1.919 -0.199
N 0.376 1.547 -1.052
H 3.898 0.356 0.610
H 2.773 2.386 1.989
C -3.589 -0.699 -1.949
H -1.773 -0.853 -0.060

Rotational constants (GHz): 0.268, 0.156, 0.131

## O=C[C@@H]1[C@@H]2CCC[C@@H](NS(=O)(=O)[C@@H]3CSC[C@H]4SC[C@H]34)[C@@H]2N[C@H]1F, C15H23FN2O3S3

47
O=C[C@@H]1[C@@H]2CCC[C@@H](NS(=O)(=O)[C@@H]3CSC[C@H]4SC[C@H]34)[C@@H]2N[C@H]1F C15H23FN2O3S3
C -0.714 -4.599 -0.289
C 0.647 1.216 -0.802
C -2.027 -3.533 -1.788
H 0.195 1.620 -2.845
H 1.416 -2.992 0.357
O 1.101 -2.284 -2.122
S 0.218 -1.332 -1.518
H -0.033 4.163 2.529
H -1.367 -3.313 -2.621
H 2.351 2.004 0.219
C 0.600 -2.529 0.907
O -2.437 3.527 2.101
F 1.938 2.734 3.143
S -0.021 -3.668 2.175
H 1.532 4.076 -1.808
C -1.409 -3.245 -0.410
H -1.674 1.769 1.493
H -1.143 3.263 -0.605
C 1.274 1.913 0.394
O -0.861 -0.759 -2.265
H -2.225 -3.247 0.314
C -1.506 2.803 1.847
H 0.287 1.682 3.542
H 1.480 4.027 0.740
C -0.498 -2.058 -0.058
H -0.421 4.846 -0.459
H 1.659 0.489 1.887
C -0.553 -5.082 1.131
H 2.099 -0.222 -1.326
H 0.240 -4.590 -0.817
H -0.420 1.107 -0.604
C 0.659 3.322 0.613
H -3.018 -3.132 -1.970
C 0.749 2.141 2.670
H 1.876 1.879 -2.426
N 0.990 1.203 1.643
H -1.078 -1.252 0.395
N 1.177 -0.146 -0.916
H 0.168 -5.892 1.214
S -1.971 -5.338 -1.412
H -1.510 -5.410 1.534
C -0.185 3.788 -0.570
H 0.042 3.944 -2.714
C -0.063 3.226 1.980
H 1.001 -1.684 1.461
C 0.850 2.031 -2.079
C 0.585 3.536 -1.863

Rotational constants (GHz): 0.331, 0.113, 0.100